Calculated positions (Å), displacements from the relaxed shape (Å), forces (kJ/mol/Å, ±0.9) and work on the way back, half of force times distance (kJ/mol), distorted molecules. Atoms in the order of the SMILES, hydrogens last

C=CO[C@@H](/C=C/CCl)CC#N:

atom  x (Å)   y (Å)   z (Å)   dx (Å)  dy (Å)  dz (Å)  Fx (kJ/mol/Å)  Fy (kJ/mol/Å)  Fz (kJ/mol/Å)  work (kJ/mol)
C1    -1.530  0.185   -2.191  0.005   0.016   -0.024  -21.0          47.9           165.0          1.6
C2    -0.224  0.068   -2.335  -0.001  0.017   0.016   40.3           -88.1          -200.0         2.4
O3    0.777   0.242   -1.471  0.002   -0.067  -0.014  12.2           110.8          144.7          4.7
C4    0.420   0.926   -0.236  0.011   0.006   0.000   139.1          -165.6         -23.5          -0.3
C5    -0.104  -0.050  0.773   0.015   0.000   -0.008  -22.2          214.1          74.4           0.5
C6    -0.123  -1.329  0.597   0.013   0.042   -0.022  -78.9          -304.9         149.1          8.6
C7    -0.640  -2.310  1.685   -0.005  -0.009  0.020   -2.1           91.2           -177.4         2.2
Cl8   -2.078  -3.224  1.062   -0.013  -0.018  -0.001  37.4           22.8           14.1           0.5
C9    1.740   1.547   0.234   0.046   -0.050  -0.017  -194.4         282.9          32.7           11.8
C10   1.455   2.330   1.508   -0.027  0.017   0.001   159.5          -378.5         -590.0         5.7
N11   1.320   2.883   2.464   0.038   0.011   -0.034  -88.9          287.3          483.5          8.3
H12   -2.174  -0.058  -2.987  0.013   0.005   0.006   -48.9          -11.3          -76.4          0.6
H13   -1.967  0.465   -1.234  0.017   0.004   -0.002  -3.4           -8.5           -32.3          0.0
H14   0.189   -0.269  -3.296  -0.014  0.013   -0.010  -19.1          14.8           44.2           0.0
H15   -0.321  1.660   -0.415  0.022   -0.032  0.013   -58.9          91.8           -41.2          2.4
H16   -0.486  0.373   1.710   -0.003  -0.019  0.007   15.2           -1.3           -34.9          0.1
H17   0.233   -1.794  -0.289  0.023   0.018   0.019   18.7           -23.0          -63.8          0.6
H18   -0.951  -1.809  2.578   -0.004  -0.037  0.018   -12.6          28.9           36.1           0.2
H19   0.112   -3.037  1.897   0.009   0.017   -0.026  35.2           -49.4          18.4           0.5
H20   2.474   0.819   0.377   0.012   -0.019  -0.016  103.7          -106.0         38.1           -1.3
H21   2.078   2.295   -0.515  0.039   -0.003  -0.008  -11.2          -56.0          39.1           0.3

Sum of the work: 49.3 kJ/mol. Energy above the relaxed shape: 49.8 kJ/mol

COc1ccc([C@@H]2C[C@@H]2/C=C/c2cccs2)cc1:

atom  x (Å)   y (Å)   z (Å)   dx (Å)  dy (Å)  dz (Å)  Fx (kJ/mol/Å)  Fy (kJ/mol/Å)  Fz (kJ/mol/Å)  work (kJ/mol)
C1    1.483   -3.371  -3.827  0.016   -0.050  -0.062  56.6           87.9           508.8          17.5
O2    1.569   -1.912  -3.506  0.040   0.020   0.000   -30.3          -269.1         -227.7         3.3
C3    1.671   -1.627  -2.237  0.035   -0.073  -0.033  -50.8          243.6          379.3          16.0
C4    1.603   -0.176  -1.978  -0.077  0.000   -0.002  124.5          -49.4          17.7           4.8
C5    1.771   0.375   -0.688  -0.007  0.067   -0.002  -37.6          -196.7         -74.3          6.4
C6    1.844   -0.502  0.431   0.007   0.057   0.019   -39.8          -13.3          81.8           -0.3
C7    1.942   0.040   1.869   -0.008  0.052   0.075   -21.7          -146.1         -270.1         13.8
C8    1.182   -0.646  2.976   -0.013  -0.015  0.048   -121.1         106.8          -352.0         8.5
C9    0.811   0.743   2.453   0.031   0.012   0.032   -320.0         -83.2          -134.2         7.6
C10   -0.535  0.895   1.631   -0.060  0.021   -0.042  449.9          -391.7         128.4          20.3
C11   -1.243  1.938   1.670   0.002   -0.032  -0.046  -301.7         479.2          43.0           9.0
C12   -2.523  2.182   0.957   -0.040  0.016   -0.028  126.7          -54.0          106.8          4.5
C13   -3.311  3.287   1.089   -0.008  0.021   0.044   -170.9         -227.7         -273.0         7.7
C14   -4.487  3.144   0.209   -0.041  -0.017  0.001   354.3          -217.3         85.0           5.4
C15   -4.472  1.970   -0.507  0.006   -0.012  -0.029  134.4          149.6          238.6          4.0
S16   -3.167  0.959   -0.071  -0.045  -0.039  0.043   11.5           41.3           -18.4          1.5
C17   1.759   -1.877  0.230   -0.035  0.047   0.063   86.3           -123.3         -186.8         10.3
C18   1.732   -2.488  -1.091  0.037   -0.054  0.038   -17.9          620.2          -10.2          17.3
H19   2.435   -3.837  -3.397  0.058   -0.012  0.039   -135.0         34.7           -74.2          5.6
H20   0.561   -3.812  -3.323  -0.044  -0.037  -0.048  118.0          55.3           -52.0          2.4
H21   1.406   -3.462  -4.826  0.039   -0.042  0.014   -6.1           -9.9           -318.5         2.1
H22   1.639   0.500   -2.860  0.013   0.010   -0.035  -30.2          -63.8          67.0           1.7
H23   1.801   1.438   -0.543  0.006   0.060   -0.026  -2.8           26.9           -1.4           -0.8
H24   2.898   0.451   2.030   -0.021  0.051   -0.013  94.6           28.8           67.9           0.7
H25   0.555   -1.479  2.713   0.022   -0.027  0.022   -14.7          1.3            -15.3          0.3
H26   1.714   -0.743  3.803   0.045   -0.054  -0.093  175.7          -23.7          368.5          12.5
H27   1.040   1.577   3.030   -0.002  0.001   -0.014  16.9           121.5          103.2          0.7
H28   -0.856  0.052   1.050   -0.090  0.015   0.006   16.8           -43.5          -22.9          1.2
H29   -0.938  2.784   2.309   0.010   -0.019  -0.036  -11.8          -33.1          -34.8          -0.9
H30   -3.073  4.127   1.634   0.012   0.010   -0.039  40.8           149.7          111.0          1.2
H31   -5.164  3.877   0.138   0.042   -0.045  0.018   -247.7         228.1          -43.6          10.7
H32   -5.199  1.644   -1.125  0.022   0.005   0.053   -199.2         -96.1          -185.8         7.4
H33   1.913   -2.659  0.990   0.073   -0.044  -0.009  -36.3          93.1           18.2           3.5
H34   1.656   -3.465  -1.190  -0.009  0.036   0.087   -11.5          -425.9         -30.0          8.9

Sum of the work: 214.6 kJ/mol. Energy above the relaxed shape: 212.6 kJ/mol

COc1cccc(CBr)c1:

atom  x (Å)   y (Å)   z (Å)   dx (Å)  dy (Å)  dz (Å)  Fx (kJ/mol/Å)  Fy (kJ/mol/Å)  Fz (kJ/mol/Å)  work (kJ/mol)
C1    0.714   -1.992  -2.105  0.027   0.158   -0.145  -509.7         -666.2         532.5          98.1
O2    -0.627  -1.589  -1.975  -0.103  -0.163  -0.120  -67.6          642.1          223.6          62.3
C3    -0.713  -0.376  -0.913  -0.110  0.128   -0.052  801.8          -419.6         175.3          75.5
C4    -1.757  0.351   -0.741  0.046   0.138   0.056   -172.8         -158.6         -240.5         21.7
C5    -1.972  1.153   0.255   0.003   -0.023  0.076   -67.3          416.2          250.1          -4.6
C6    -0.898  1.502   1.112   0.066   0.064   0.008   -179.0         -444.1         -511.8         22.2
C7    0.247   0.812   1.167   0.023   0.089   0.125   41.2           -289.1         -314.5         32.0
C8    1.343   0.967   2.082   0.034   -0.020  0.053   -215.4         184.1          160.6          1.2
Br9   2.611   2.062   1.406   -0.141  0.005   0.164   300.8          218.2          -181.3         35.5
C10   0.351   -0.143  0.160   -0.058  0.108   0.105   227.1          -384.4         -434.5         50.2
H11   1.560   -1.492  -2.270  0.031   -0.008  -0.119  256.6          249.9          -78.2          -7.6
H12   0.443   -2.873  -2.618  -0.117  -0.049  0.183   117.7          -79.2          -195.0         22.8
H13   0.653   -2.705  -1.012  -0.226  0.024   0.044   190.7          198.0          -214.7         23.9
H14   -2.413  0.038   -1.419  0.161   0.042   0.102   -364.3         -27.2          -245.7         42.4
H15   -2.980  1.654   0.201   -0.078  -0.075  -0.024  137.7          -20.0          84.9           5.6
H16   -1.167  2.097   1.751   -0.065  -0.096  -0.114  -204.3         635.6          675.1          62.3
H17   0.934   1.688   2.812   -0.022  0.126   -0.065  34.0           -146.5         95.5           12.7
H18   1.860   0.092   2.328   0.066   0.014   -0.040  0.8            -119.7         101.9          2.8
H19   1.448   -0.817  -0.063  0.100   -0.032  -0.079  -328.0         210.6          116.7          24.4

Sum of the work: 583.5 kJ/mol. Energy above the relaxed shape: 616.1 kJ/mol